# Bond strengths (computed, isolated molecules, 298.15 K, from a machine-learned potential, ±0.5 kcal/mol)

## O=[N+]([O-])CC#CCCl

bond,radicals formed,bond dissociation enthalpy (kcal/mol)
C-C,[CH2][N+](=O)[O-] + [C]#CCCl,120.5
C-C,[C]#CC[N+](=O)[O-] + [CH2]Cl,121.1
C-Cl,[CH2]C#CC[N+](=O)[O-] + [Cl],69.5
C-H,O=[N+]([O-])[CH]C#CCCl + [H],86.9
C-H,O=[N+]([O-])CC#C[CH]Cl + [H],87.0
C-N,O=[N+][O-] + [CH2]C#CCCl,44.4

## CCNS(=O)(=O)COC

bond,radicals formed,bond dissociation enthalpy (kcal/mol)
C-C,[CH3] + [CH2]NS(=O)(=O)COC,85.5
C-N,[CH2]C + COCS([NH])(=O)=O,90.3
N-S,CC[NH] + COC[S](=O)=O,73.8
C-S,CCN[S](=O)=O + [CH2]OC,68.9
C-O,[CH2]S(=O)(=O)NCC + C[O],86.2
C-O,CCNS(=O)(=O)C[O] + [CH3],86.0
C-H,[CH2]CNS(=O)(=O)COC + [H],102.2
C-H,C[CH]NS(=O)(=O)COC + [H],94.2
N-H,CC[N]S(=O)(=O)COC + [H],101.5
C-H,CCNS(=O)(=O)[CH]OC + [H],97.8
C-H,[CH2]OCS(=O)(=O)NCC + [H],98.1

## Oc1ccccc1Cl

bond,radicals formed,bond dissociation enthalpy (kcal/mol)
C-O,[OH] + Clc1[c]cccc1,114.5
C-Cl,Oc1[c]cccc1 + [Cl],98.8
O-H,[O]c1ccccc1Cl + [H],89.7
C-H,Oc1[c]cccc1Cl + [H],114.9
C-H,Oc1c[c]ccc1Cl + [H],113.2
C-H,Oc1cc[c]cc1Cl + [H],113.9
C-H,Oc1ccc[c]c1Cl + [H],114.2

## C1CC2CSOC2CN1

bond,radicals formed,bond dissociation enthalpy (kcal/mol)
C-H,[CH]1CC2CSOC2CN1 + [H],93.8
C-H,[CH]1CNCC2OSCC12 + [H],100.0
C-H,C1C[C]2CSOC2CN1 + [H],98.0
C-H,[CH]1SOC2CNCCC12 + [H],91.0
C-H,C1CC2CSO[C]2CN1 + [H],95.7
C-H,[CH]1NCCC2CSOC12 + [H],90.9
N-H,C1CC2CSOC2C[N]1 + [H],97.0

## CSCC=NC[N+](=O)[O-]

bond,radicals formed,bond dissociation enthalpy (kcal/mol)
C-S,[CH3] + O=[N+]([O-])CN=CC[S],76.3
C-S,C[S] + [CH2]C=NC[N+](=O)[O-],64.3
C-C,[CH2]SC + [CH]=NC[N+](=O)[O-],86.5
C-N,CSCC=[N] + [CH2][N+](=O)[O-],74.9
C-H,[CH2]SCC=NC[N+](=O)[O-] + [H],95.2
C-H,CS[CH]C=NC[N+](=O)[O-] + [H],83.7
C-H,CSC[C]=NC[N+](=O)[O-] + [H],99.5
C-H,CSCC=N[CH][N+](=O)[O-] + [H],87.1
C-N,[CH2]N=CCSC + O=[N+][O-],48.3

## C=C(C)C=NCN

bond,radicals formed,bond dissociation enthalpy (kcal/mol)
C-C,C=[C]C=NCN + [CH3],97.4
C-C,C=[C]C + [CH]=NCN,102.5
C-N,C=C(C)C=[N] + [CH2]N,72.1
C-N,[CH2]N=CC(=C)C + [NH2],72.3
C-H,[CH]=C(C)C=NCN + [H],112.6
C-H,[CH2]C(=C)C=NCN + [H],90.4
C-H,C=C(C)[C]=NCN + [H],98.7
C-H,C=C(C)C=N[CH]N + [H],72.0
N-H,C=C(C)C=NC[NH] + [H],101.2

## CC(Br)CCS(C)=O

bond,radicals formed,bond dissociation enthalpy (kcal/mol)
C-C,[CH3] + CS(=O)CC[CH]Br,90.2
C-Br,C[CH]CCS(C)=O + [Br],72.1
C-C,C[CH]Br + [CH2]CS(C)=O,88.5
C-C,[CH2]C(C)Br + [CH2]S(C)=O,88.6
C-S,[CH2]CC(C)Br + C[S]=O,55.2
C-S,CC(Br)CC[S]=O + [CH3],54.6
C-H,[CH2]C(Br)CCS(C)=O + [H],100.4
C-H,C[C](Br)CCS(C)=O + [H],97.4
C-H,CC(Br)[CH]CS(C)=O + [H],95.6
C-H,CC(Br)C[CH]S(C)=O + [H],98.6
C-H,[CH2]S(=O)CCC(C)Br + [H],101.4

## CC(=O)OCC=CCO

bond,radicals formed,bond dissociation enthalpy (kcal/mol)
C-C,[CH3] + O=[C]OCC=CCO,94.9
C-O,C[C]=O + [O]CC=CCO,101.3
C-O,CC([O])=O + [CH2]C=CCO,74.7
C-C,[CH2]OC(C)=O + [CH]=CCO,101.3
C-C,[CH]=CCOC(C)=O + [CH2]O,99.2
C-O,[CH2]C=CCOC(C)=O + [OH],80.3
C-H,[CH2]C(=O)OCC=CCO + [H],98.6
C-H,CC(=O)O[CH]C=CCO + [H],84.9
C-H,CC(=O)OC[C]=CCO + [H],107.8
C-H,CC(=O)OCC=[C]CO + [H],107.1
C-H,CC(=O)OCC=C[CH]O + [H],78.1
O-H,CC(=O)OCC=CC[O] + [H],106.9